# Geometry of CN[C@@]12CS[C@H](C(N)=O)C[C@@H]1CSC[C@H]2CN, C11H21N3OS2 (calculated, isolated molecules, Å, at the energy minimum)

Rotational constants (GHz): 0.571, 0.349, 0.267

38
CN[C@@]12CS[C@H](C(N)=O)C[C@@H]1CSC[C@H]2CN C11H21N3OS2
C -1.400 -1.431 2.306
N -0.679 -0.280 1.792
C -0.109 -0.397 0.451
C -1.197 -0.838 -0.539
S -2.679 0.196 -0.555
C -1.907 1.805 -0.858
C -1.544 2.118 -2.314
N -1.980 1.248 -3.255
O -0.903 3.117 -2.582
C -0.741 2.061 0.097
C 0.393 1.023 0.081
C 1.180 1.088 -1.227
S 2.685 0.093 -1.198
C 1.845 -1.473 -0.886
C 1.013 -1.488 0.398
C 1.894 -1.564 1.654
N 2.414 -0.277 2.119
H -2.371 -1.512 1.818
H -0.880 -2.392 2.196
H -1.585 -1.273 3.367
H 0.076 -0.021 2.415
H -0.787 -0.887 -1.547
H -1.555 -1.837 -0.290
H -2.696 2.522 -0.616
H -2.612 0.512 -2.991
H -1.870 1.509 -4.217
H -1.146 2.104 1.105
H -0.321 3.036 -0.153
H 1.078 1.317 0.877
H 1.486 2.115 -1.421
H 0.590 0.770 -2.088
H 2.619 -2.238 -0.832
H 1.227 -1.702 -1.756
H 0.491 -2.453 0.380
H 2.684 -2.296 1.444
H 1.298 -1.979 2.468
H 3.014 0.126 1.409
H 2.978 -0.420 2.946